Calculated positions (Å), relaxed molecules. Atoms in the order of the SMILES, hydrogens last

O=CC(=O)CCl:

atom  x (Å)   y (Å)   z (Å)
O1    0.751   -1.044  -1.602
C2    -0.078  -1.284  -0.761
C3    -0.442  -0.286  0.334
O4    -1.287  -0.587  1.137
C5    0.318   1.016   0.297
Cl6   -0.150  2.100   1.600
H7    -0.639  -2.229  -0.709
H8    1.385   0.810   0.364
H9    0.142   1.505   -0.660

Angles: O1–C2–C3 122°, C2–C3–O4 119°, C2–C3–C5 115°, O4–C3–C5 126°, C3–C5–Cl6 112°

CC(=O)NCSCC#N:

atom  x (Å)   y (Å)   z (Å)
C1    -0.156  1.362   1.932
C2    0.355   1.038   0.556
O3    1.534   0.847   0.314
N4    -0.603  0.953   -0.418
C5    -0.269  0.519   -1.743
S6    -0.567  -1.241  -2.085
C7    0.541   -1.983  -0.857
C8    -0.050  -2.027  0.478
N9    -0.531  -2.047  1.530
H10   0.610   1.910   2.470
H11   -0.344  0.421   2.450
H12   -1.078  1.939   1.905
H13   -1.568  0.947   -0.137
H14   -0.870  1.044   -2.482
H15   0.781   0.744   -1.904
H16   0.742   -2.999  -1.191
H17   1.475   -1.426  -0.817

Angles: C1–C2–O3 123°, C1–C2–N4 115°, O3–C2–N4 122°, C2–N4–C5 121°, N4–C5–S6 115°, C5–S6–C7 100°, S6–C7–C8 113°, C7–C8–N9 179°

CP(C)/C=C/c1cccc(S)c1:

atom  x (Å)   y (Å)   z (Å)
C1    -1.182  -2.905  2.338
P2    0.177   -2.759  1.107
C3    1.595   -2.719  2.279
C4    0.053   -0.986  0.753
C5    -0.012  -0.526  -0.504
C6    -0.113  0.877   -0.922
C7    -0.315  1.928   -0.021
C8    -0.397  3.234   -0.481
C9    -0.279  3.520   -1.837
C10   -0.084  2.482   -2.745
S11   0.042   2.896   -4.455
C12   -0.008  1.170   -2.283
H13   -1.114  -2.139  3.113
H14   -2.142  -2.817  1.833
H15   -1.134  -3.887  2.809
H16   2.512   -2.504  1.734
H17   1.698   -3.697  2.749
H18   1.458   -1.966  3.057
H19   0.040   -0.292  1.592
H20   0.021   -1.250  -1.312
H21   -0.416  1.726   1.035
H22   -0.555  4.041   0.220
H23   -0.338  4.542   -2.186
H24   0.354   1.671   -4.886
H25   0.138   0.357   -2.985

Angles: C1–P2–C3 98°, C1–P2–C4 99°, C3–P2–C4 99°, P2–C4–C5 121°, C4–C5–C6 127°, C5–C6–C7 123°, C5–C6–C12 118°, C7–C6–C12 119°, C6–C7–C8 120°, C7–C8–C9 121°, C8–C9–C10 120°, C9–C10–S11 118°, C9–C10–C12 120°, S11–C10–C12 123°, C6–C12–C10 121°

C4=C5 E: P2 and C6 on opposite sides

CC(=O)N[C@@H]1C[C@@H]1/C=C/[N+](=O)[O-]:

atom  x (Å)   y (Å)   z (Å)
C1    -0.073  -0.756  -3.089
C2    0.566   -0.091  -1.898
O3    0.732   1.111   -1.826
N4    0.935   -0.924  -0.877
C5    1.635   -0.409  0.251
C6    1.435   -1.087  1.562
C7    0.850   0.295   1.338
C8    -0.598  0.423   1.195
C9    -1.295  1.448   1.674
N10   -2.733  1.505   1.486
O11   -3.295  0.597   0.888
O12   -3.295  2.487   1.955
H13   -1.041  -0.293  -3.262
H14   0.546   -0.569  -3.964
H15   -0.203  -1.829  -2.963
H16   0.915   -1.917  -1.024
H17   2.605   0.020   0.041
H18   2.278   -1.174  2.229
H19   0.733   -1.906  1.594
H20   1.359   1.121   1.812
H21   -1.138  -0.353  0.669
H22   -0.915  2.303   2.208

Angles: C1–C2–O3 123°, C1–C2–N4 116°, O3–C2–N4 121°, C2–N4–C5 120°, N4–C5–C6 118°, N4–C5–C7 119°, C6–C5–C7 61°, C5–C6–C7 60°, C5–C7–C6 59°, C5–C7–C8 119°, C6–C7–C8 118°, C7–C8–C9 124°, C8–C9–N10 120°, C9–N10–O11 119°, C9–N10–O12 116°, O11–N10–O12 125°

C8=C9 E: C7 and N10 on opposite sides

N#C[C@@H](N)C(=O)NCCc1ccccc1:

atom  x (Å)   y (Å)   z (Å)
N1    -2.066  -0.730  2.153
C2    -1.310  -1.598  2.043
C3    -0.318  -2.656  1.824
N4    -0.945  -3.960  1.901
C5    0.473   -2.432  0.510
O6    0.927   -3.401  -0.070
N7    0.647   -1.153  0.132
C8    1.363   -0.780  -1.075
C9    0.514   0.142   -1.949
C10   0.139   1.406   -1.223
C11   1.024   2.485   -1.175
C12   0.712   3.627   -0.450
C13   -0.489  3.706   0.249
C14   -1.378  2.638   0.211
C15   -1.066  1.498   -0.525
H16   0.418   -2.580  2.629
H17   -1.717  -4.001  1.247
H18   -0.264  -4.633  1.565
H19   0.176   -0.423  0.643
H20   2.296   -0.281  -0.808
H21   1.604   -1.704  -1.596
H22   1.088   0.382   -2.846
H23   -0.383  -0.393  -2.262
H24   1.960   2.428   -1.716
H25   1.405   4.457   -0.429
H26   -0.731  4.593   0.816
H27   -2.311  2.684   0.754
H28   -1.767  0.674   -0.553

Angles: N1–C2–C3 176°, C2–C3–N4 110°, C2–C3–C5 112°, N4–C3–C5 113°, C3–C5–O6 119°, C3–C5–N7 116°, O6–C5–N7 125°, C5–N7–C8 123°, N7–C8–C9 111°, C8–C9–C10 112°, C9–C10–C11 121°, C9–C10–C15 121°, C11–C10–C15 119°, C10–C11–C12 121°, C11–C12–C13 120°, C12–C13–C14 120°, C13–C14–C15 120°, C10–C15–C14 121°

C3 [C@@H]: H16, N4, C5 clockwise seen from C2

N/C=C/Cc1ccccc1:

atom  x (Å)   y (Å)   z (Å)
N1    3.789   -0.570  0.861
C2    2.604   0.144   1.063
C3    1.383   -0.384  1.178
C4    0.139   0.444   1.273
C5    -0.813  0.243   0.114
C6    -0.351  0.303   -1.201
C7    -1.227  0.150   -2.269
C8    -2.581  -0.074  -2.037
C9    -3.050  -0.143  -0.732
C10   -2.169  0.014   0.335
H11   3.716   -1.550  1.085
H12   4.593   -0.160  1.307
H13   2.730   1.220   1.052
H14   1.264   -1.463  1.173
H15   -0.397  0.219   2.199
H16   0.420   1.499   1.325
H17   0.703   0.464   -1.384
H18   -0.854  0.202   -3.282
H19   -3.262  -0.196  -2.867
H20   -4.099  -0.323  -0.540
H21   -2.539  -0.041  1.351

Angles: N1–C2–C3 126°, C2–C3–C4 123°, C3–C4–C5 114°, C4–C5–C6 121°, C4–C5–C10 121°, C6–C5–C10 119°, C5–C6–C7 121°, C6–C7–C8 120°, C7–C8–C9 120°, C8–C9–C10 120°, C5–C10–C9 121°

C2=C3 E: N1 and C4 on opposite sides